**Computed bond lengths and angles (isolated molecules, atoms numbered as in the SMILES, hydrogens last)**

**C[C@@H]1COCC[C@H]1S(C)(=O)=O**

bond: length (Å)
C1-C2: 1.523
C2-C3: 1.529
C3-O4: 1.410
O4-C5: 1.414
C5-C6: 1.518
C6-C7: 1.527
C7-S8: 1.793
S8-C9: 1.768
S8=O10: 1.435
S8=O11: 1.435
C7-C2: 1.534

angle: value (degrees)
C1-C2-C3: 109.0
C1-C2-C7: 114.9
C3-C2-C7: 107.5
C2-C3-O4: 113.2
C3-O4-C5: 110.9
O4-C5-C6: 111.2
C5-C6-C7: 109.5
C6-C7-S8: 110.6
C6-C7-C2: 110.9
S8-C7-C2: 115.1
C7-S8-C9: 105.2
C7-S8-O10: 107.4
C7-S8-O11: 108.6
C9-S8-O10: 107.6

**O=S(=O)(NCBr)c1cccc(C(F)(F)F)c1**

bond: length (Å)
O1=S2: 1.424
S2=O3: 1.423
S2-N4: 1.644
N4-C5: 1.415
C5-Br6: 1.982
S2-C7: 1.761
C7:C8: 1.387
C8:C9: 1.392
C9:C10: 1.387
C10:C11: 1.394
C11-C12: 1.501
C12-F13: 1.339
C12-F14: 1.338
C12-F15: 1.334
C11:C16: 1.385
C16:C7: 1.392

angle: value (degrees)
O1-S2-O3: 123.2
O1-S2-N4: 106.2
O1-S2-C7: 107.4
O3-S2-N4: 104.6
O3-S2-C7: 108.0
N4-S2-C7: 106.3
S2-N4-C5: 122.0
N4-C5-Br6: 114.7
S2-C7-C8: 119.7
S2-C7-C16: 118.7
C8-C7-C16: 121.6
C7-C8-C9: 119.1
C8-C9-C10: 120.1
C9-C10-C11: 120.0

**CSc1cccc(OCC(C)C)c1**

bond: length (Å)
C1-S2: 1.794
S2-C3: 1.758
C3:C4: 1.403
C4:C5: 1.381
C5:C6: 1.397
C6:C7: 1.389
C7-O8: 1.359
O8-C9: 1.419
C9-C10: 1.515
C10-C11: 1.522
C10-C12: 1.523
C7:C13: 1.399
C13:C3: 1.386

angle: value (degrees)
C1-S2-C3: 102.6
S2-C3-C4: 116.3
S2-C3-C13: 123.9
C4-C3-C13: 119.7
C3-C4-C5: 119.5
C4-C5-C6: 121.5
C5-C6-C7: 118.6
C6-C7-O8: 124.5
C6-C7-C13: 120.6
O8-C7-C13: 114.9
C7-O8-C9: 117.4
O8-C9-C10: 108.4
C9-C10-C11: 111.1
C9-C10-C12: 109.1